Computed electron affinities of radicals (gas phase, 298.15 K, from a machine-learned potential, ±2 kJ/mol):

radical: anion; electron affinity (kJ/mol)
[CH2]C(=O)Oc1cnccc1Br: [CH2-]C(=O)Oc1cnccc1Br; 228.1
[CH2]C(=O)Oc1cnccc1C: [CH2-]C(=O)Oc1cnccc1C; 220.4
[CH2]C(=O)Oc1cnccc1C#N: [CH2-]C(=O)Oc1cnccc1C#N; 261.4
[CH2]C(=O)Oc1cnccc1C(=O)O: [CH2-]C(=O)Oc1cnccc1C(=O)O; 303.1
CC(=O)Oc1cnccc1C([O])=O: CC(=O)Oc1cnccc1C(=O)[O-]; 399.3
[CH2]C(=O)Oc1cnccc1C(C)C: [CH2-]C(=O)Oc1cnccc1C(C)C; 223.0
[CH2]C(=O)Oc1cnccc1C(F)(F)F: [CH2-]C(=O)Oc1cnccc1C(F)(F)F; 249.6
[CH2]C(=O)Oc1cnccc1C1CC1: [CH2-]C(=O)Oc1cnccc1C1CC1; 223.6
[CH2]C(=O)Oc1cnccc1CO: [CH2-]C(=O)Oc1cnccc1CO; 260.2
CC(=O)Oc1cnccc1C[O]: CC(=O)Oc1cnccc1C[O-]; 257.9
[CH2]C(=O)Oc1cnccc1Cc1ccccc1: [CH2-]C(=O)Oc1cnccc1Cc1ccccc1; 236.4
[CH2]C(=O)Oc1cnccc1Cl: [CH2-]C(=O)Oc1cnccc1Cl; 236.9
[CH2]C(=O)Oc1cnccc1F: [CH2-]C(=O)Oc1cnccc1F; 225.2
[CH2]C(=O)Oc1cnccc1N(C)C: [CH2-]C(=O)Oc1cnccc1N(C)C; 219.6